# Bond strengths of COC(=O)C1CCC(S)C1 (computed, gas phase, 298.15 K, from a machine-learned potential, ±2 kJ/mol)

bond: radicals formed | bond dissociation enthalpy (kJ/mol)
C-O: methoxy radical, C[O] + O=[C]C1CCC(S)C1 | 421
C-H: [CH2]OC(=O)C1CCC(S)C1 + hydrogen atom, [H] | 416
C-H: COC(=O)C1[CH]CC(S)C1 + hydrogen atom, [H] | 408
C-H: COC(=O)C1C[CH]C(S)C1 + hydrogen atom, [H] | 403
C-H: COC(=O)C1[CH]C(S)CC1 + hydrogen atom, [H] | 401
C-H: COC(=O)C1CC[C](S)C1 + hydrogen atom, [H] | 383
C-C: CO[C]=O + SC1C[CH]CC1 | 379
C-H: COC(=O)[C]1CCC(S)C1 + hydrogen atom, [H] | 374
C-O: methyl radical, [CH3] + [O]C(=O)C1CCC(S)C1 | 367
S-H: COC(=O)C1CCC([S])C1 + hydrogen atom, [H] | 367
C-S: COC(=O)C1C[CH]CC1 + sulfanyl radical, [SH] | 302